Calculated conformers (gas phase, atoms numbered as in the SMILES, hydrogens last, ±0.4 kJ/mol):

N[C@@H](C(F)F)[C@@H]1CCCc2nc[nH]c21:

conformer	shape	energy above the lowest (kJ/mol)
1	H15-N1-C2-C3 -58°; N1-C2-C3-F4 62°; N1-C2-C6-C7 -174°; hydrogen bond N13-H···N1 2.26 Å	0.00
2	H15-N1-C2-C3 -64°; N1-C2-C3-F4 -46°; N1-C2-C6-C7 -173°; hydrogen bond N13-H···N1 2.24 Å	9.18
3	H15-N1-C2-C3 159°; N1-C2-C3-F4 -175°; N1-C2-C6-C7 81°	11.55
4	H15-N1-C2-C3 -68°; N1-C2-C3-F4 -57°; N1-C2-C6-C7 77°	13.59
5	H15-N1-C2-C3 -67°; N1-C2-C3-F4 66°; N1-C2-C6-C7 78°	16.45

N[C@@H](C(F)F)[C@H]1CCCc2nc[nH]c21:

conformer	shape	energy above the lowest (kJ/mol)
1	H15-N1-C2-C3 177°; N1-C2-C3-F4 -53°; N1-C2-C6-C7 171°	0.00
2	H15-N1-C2-C3 52°; N1-C2-C3-F4 -64°; N1-C2-C6-C7 173°	7.99
3	H15-N1-C2-C3 69°; N1-C2-C3-F4 -63°; N1-C2-C6-C7 -59°	8.18
4	H15-N1-C2-C3 67°; N1-C2-C3-F4 -180°; N1-C2-C6-C7 -58°	12.03
5	H15-N1-C2-C3 -180°; N1-C2-C3-F4 -62°; N1-C2-C6-C7 33°	13.25

N[C@@](O)(C=O)Cc1ccco1:

conformer	shape	energy above the lowest (kJ/mol)
1	H12-N1-C2-O3 -46°; N1-C2-O3-H14 123°; N1-C2-C4-O5 -124°; N1-C2-C6-C7 -172°; C2-C6-C7-C8 -92°; hydrogen bond O3-H···O5 2.02 Å	0.00
2	H12-N1-C2-O3 -47°; N1-C2-O3-H14 124°; N1-C2-C4-O5 -128°; N1-C2-C6-C7 57°; C2-C6-C7-C8 55°; hydrogen bond O3-H···O5 2.03 Å	2.17
3	H12-N1-C2-O3 -43°; N1-C2-O3-H14 121°; N1-C2-C4-O5 -127°; N1-C2-C6-C7 -47°; C2-C6-C7-C8 113°; hydrogen bond O3-H···O5 2.00 Å	3.40
4	H12-N1-C2-O3 -123°; N1-C2-O3-H14 20°; N1-C2-C4-O5 3°; N1-C2-C6-C7 -61°; C2-C6-C7-C8 109°; hydrogen bond N1-H···O5 2.15 Å	4.94
5	H12-N1-C2-O3 -135°; N1-C2-O3-H14 20°; N1-C2-C4-O5 16°; N1-C2-C6-C7 56°; C2-C6-C7-C8 93°; hydrogen bond N1-H···O5 2.19 Å	5.31

CC(=O)c1cnc(C(C)C)cn1:

conformer	shape	energy above the lowest (kJ/mol)
1	C1-C2-C4-C5 180°; N6-C7-C8-C9 -62°	0.00
2	C1-C2-C4-C5 -179°; N6-C7-C8-C9 -163°	3.34
3	C1-C2-C4-C5 -180°; N6-C7-C8-C9 118°	4.36
4	C1-C2-C4-C5 0°; N6-C7-C8-C9 62°	20.64
5	C1-C2-C4-C5 1°; N6-C7-C8-C9 119°	24.33

NC[C@@H]1CS[C@](Cl)(C(=O)NCCO)C[C@@](O)([N+](=O)[O-])C1:

conformer	shape	energy above the lowest (kJ/mol)
1	H21-N1-C2-C3 70°; N1-C2-C3-C4 -174°; S5-C6-C8-O9 -137°; C6-C8-N10-C11 -180°; C8-N10-C11-C12 84°; hydrogen bond O13-H···O9 2.10 Å	0.00
2	H21-N1-C2-C3 59°; N1-C2-C3-C4 171°; S5-C6-C8-O9 -85°; C6-C8-N10-C11 -161°; C8-N10-C11-C12 67°; hydrogen bond O16-H···N1 1.91 Å	1.09
3	H21-N1-C2-C3 -82°; N1-C2-C3-C4 -176°; S5-C6-C8-O9 -88°; C6-C8-N10-C11 -159°; C8-N10-C11-C12 67°	3.37
4	H21-N1-C2-C3 71°; N1-C2-C3-C4 -175°; S5-C6-C8-O9 24°; C6-C8-N10-C11 179°; C8-N10-C11-C12 -83°; hydrogen bond N10-H···O16 2.07 Å; hydrogen bond O13-H···O9 2.05 Å	5.75
5	H21-N1-C2-C3 180°; N1-C2-C3-C4 -174°; S5-C6-C8-O9 146°; C6-C8-N10-C11 -162°; C8-N10-C11-C12 102°; hydrogen bond O16-H···O13 1.82 Å	8.68

C[Si](C)(C)C[C@@H](C#N)CCl:

conformer	shape	energy above the lowest (kJ/mol)
1	C1-Si2-C5-C6 39°; Si2-C5-C6-C7 60°; C5-C6-C9-Cl10 65°	0.00
2	C1-Si2-C5-C6 156°; Si2-C5-C6-C7 57°; C5-C6-C9-Cl10 174°	1.68
3	C1-Si2-C5-C6 -83°; Si2-C5-C6-C7 56°; C5-C6-C9-Cl10 -63°	3.10
4	C1-Si2-C5-C6 165°; Si2-C5-C6-C7 -68°; C5-C6-C9-Cl10 61°	4.73
5	C1-Si2-C5-C6 80°; Si2-C5-C6-C7 175°; C5-C6-C9-Cl10 -58°	5.79